## Vibrations, computed (gas phase, harmonic)

### N[C@H]1CC[C@H](C2CCC2)CC1, C10H19N

Harmonic vibrations (cm^-1): 68, 78, 125, 145, 230, 240, 251, 277, 327, 372, 402, 451, 474, 487, 554, 661, 783, 787, 799, 816, 863, 908, 910, 910, 938, 952, 972, 972, 1003, 1043, 1044, 1072, 1085, 1091, 1118, 1146, 1147, 1200, 1200, 1224, 1230, 1257, 1262, 1264, 1280, 1281, 1286, 1290, 1311, 1333, 1347, 1348, 1381, 1383, 1412, 1419, 1427, 1482, 1486, 1489, 1490, 1496, 1506, 1517, 1654, 2938, 2979, 3006, 3010, 3021, 3023, 3026, 3046, 3050, 3063, 3066, 3066, 3069, 3074, 3109, 3112, 3129, 3491, 3577
Zero-point energy: 175.3 kcal/mol
Entropy at 298.15 K (vibrations below 60 cm^-1 counted as 60): 425.8 J/(mol K)
Rotational constants (GHz): 3.042, 0.533, 0.475

### N#Cc1ccc(CC(=O)/C=C/C(F)F)cc1, C12H9F2NO

Harmonic vibrations (cm^-1): 15, 30, 39, 69, 90, 104, 140, 149, 158, 244, 285, 331, 385, 394, 408, 423, 469, 517, 546, 550, 559, 617, 656, 663, 717, 764, 820, 846, 856, 861, 909, 957, 979, 997, 1002, 1041, 1094, 1099, 1128, 1152, 1179, 1200, 1216, 1228, 1264, 1289, 1300, 1316, 1329, 1357, 1376, 1417, 1446, 1486, 1547, 1612, 1659, 1708, 1739, 2282, 3068, 3110, 3124, 3175, 3179, 3187, 3195, 3211, 3212
Zero-point energy: 115.0 kcal/mol
Entropy at 298.15 K (vibrations below 60 cm^-1 counted as 60): 514.6 J/(mol K)
Rotational constants (GHz): 0.728, 0.274, 0.221

### N#CN1CC[C@@H](CN)C1, C6H11N3

Harmonic vibrations (cm^-1): 44, 109, 132, 150, 191, 240, 248, 402, 434, 510, 530, 577, 601, 808, 833, 880, 897, 943, 977, 1004, 1034, 1086, 1117, 1138, 1166, 1190, 1204, 1239, 1272, 1291, 1305, 1328, 1346, 1368, 1386, 1405, 1437, 1495, 1516, 1527, 1536, 1662, 2271, 2987, 3017, 3023, 3050, 3053, 3065, 3110, 3118, 3122, 3506, 3593
Zero-point energy: 109.3 kcal/mol
Entropy at 298.15 K (vibrations below 60 cm^-1 counted as 60): 394.8 J/(mol K)
Rotational constants (GHz): 3.430, 0.953, 0.779

### CC(=O)OC(=O)C[SiH3], C4H8O3Si

Harmonic vibrations (cm^-1): 36, 87, 88, 109, 157, 206, 233, 361, 431, 531, 593, 601, 615, 635, 656, 783, 838, 877, 937, 964, 971, 987, 1036, 1069, 1088, 1177, 1210, 1278, 1412, 1466, 1478, 1486, 1806, 1842, 2249, 2281, 2291, 3068, 3086, 3144, 3155, 3186
Zero-point energy: 72.2 kcal/mol
Entropy at 298.15 K (vibrations below 60 cm^-1 counted as 60): 407.3 J/(mol K)
Rotational constants (GHz): 2.489, 1.317, 0.934

### CC(=O)N[C@@]1(S(N)(=O)=O)CCCCS[C@@H]1OCc1cn[nH]n1, C11H19N5O4S2

Harmonic vibrations (cm^-1): 33, 40, 50, 57, 66, 82, 94, 103, 110, 138, 146, 178, 197, 208, 233, 242, 255, 269, 276, 292, 318, 325, 340, 366, 402, 415, 444, 490, 504, 514, 514, 556, 566, 569, 606, 622, 677, 680, 687, 711, 722, 735, 752, 790, 804, 824, 872, 894, 922, 937, 974, 975, 991, 996, 1012, 1026, 1038, 1046, 1060, 1073, 1111, 1130, 1139, 1154, 1162, 1180, 1195, 1218, 1220, 1230, 1240, 1282, 1289, 1303, 1313, 1323, 1340, 1346, 1362, 1388, 1395, 1398, 1405, 1410, 1415, 1423, 1471, 1478, 1485, 1493, 1497, 1500, 1508, 1517, 1549, 1576, 1608, 1739, 3028, 3029, 3045, 3053, 3057, 3063, 3066, 3076, 3080, 3093, 3116, 3120, 3136, 3163, 3278, 3452, 3577, 3628, 3672
Zero-point energy: 206.3 kcal/mol
Entropy at 298.15 K (vibrations below 60 cm^-1 counted as 60): 644.2 J/(mol K)
Rotational constants (GHz): 0.348, 0.203, 0.164

### C#C[C@@H]1C[C@@H](SC)C(=O)O1, C7H8O2S

Harmonic vibrations (cm^-1): 57, 79, 116, 135, 163, 179, 234, 260, 315, 434, 507, 538, 604, 651, 683, 689, 694, 736, 788, 856, 927, 980, 990, 1007, 1047, 1066, 1081, 1195, 1210, 1250, 1260, 1320, 1355, 1365, 1390, 1471, 1490, 1495, 1840, 2187, 3053, 3067, 3078, 3112, 3138, 3146, 3161, 3462
Zero-point energy: 85.6 kcal/mol
Entropy at 298.15 K (vibrations below 60 cm^-1 counted as 60): 420.9 J/(mol K)
Rotational constants (GHz): 2.490, 0.737, 0.622